Relaxed molecules: calculated positions (Å); atoms in the order of the SMILES, hydrogens last

CS(=O)(=O)c1cc([N+](=O)[O-])on1

Double bonds: S2=O3, S2=O4, N8=O9
Aromatic bonds: C5:C6, C5:N12, C6:C7, C7:O11, O11:N12

atom	x (Å)	y (Å)	z (Å)
C1	-0.847	-0.937	2.552
S2	-0.193	-1.580	1.053
O3	1.122	-2.088	1.283
O4	-1.179	-2.385	0.407
C5	-0.001	-0.128	0.052
C6	0.495	-0.093	-1.277
C7	0.426	1.228	-1.544
N8	0.783	1.954	-2.740
O9	1.213	1.272	-3.656
O10	0.629	3.161	-2.730
O11	-0.051	1.942	-0.524
N12	-0.325	1.056	0.506
H13	-0.981	-1.808	3.190
H14	-1.798	-0.456	2.349
H15	-0.132	-0.247	2.986
H16	0.837	-0.893	-1.907

COP(=O)(OC)O/C=C/CF

Double bonds: P3=O4, C8=C9

C8=C9 E: O7 and C10 on opposite sides

atom	x (Å)	y (Å)	z (Å)
C1	-1.127	-2.018	-2.499
O2	-1.189	-0.998	-1.488
P3	-0.129	-1.032	-0.339
O4	1.266	-1.185	-0.731
O5	-0.702	-2.130	0.621
C6	0.096	-2.523	1.749
O7	-0.452	0.316	0.437
C8	0.350	1.424	0.268
C9	-0.034	2.608	0.725
C10	0.838	3.799	0.561
F11	1.280	4.247	1.805
H12	-1.816	-1.715	-3.277
H13	-0.117	-2.089	-2.894
H14	-1.436	-2.973	-2.079
H15	-0.393	-3.387	2.183
H16	0.132	-1.713	2.475
H17	1.102	-2.778	1.424
H18	1.291	1.235	-0.233
H19	-0.984	2.719	1.229
H20	0.305	4.630	0.103
H21	1.717	3.563	-0.036

C=C[C@H](C#N)C[C@@H](C=C)[S@@](C)=O

Double bonds: C1=C2, C8=C9, S10=O12
Triple bond: C4#N5

C3 [C@H]: H16, C4, C6 anticlockwise seen from C2
C7 [C@@H]: H19, C8, S10 clockwise seen from C6

atom	x (Å)	y (Å)	z (Å)
C1	1.521	3.411	-1.705
C2	0.446	2.701	-1.375
C3	0.397	1.618	-0.330
C4	1.677	1.466	0.368
N5	2.685	1.304	0.910
C6	-0.024	0.277	-0.952
C7	-0.112	-0.852	0.074
C8	-1.115	-0.579	1.142
C9	-0.800	-0.422	2.428
S10	-0.560	-2.352	-0.882
C11	-0.577	-3.511	0.484
O12	-1.968	-2.167	-1.314
H13	2.472	3.262	-1.213
H14	1.467	4.163	-2.478
H15	-0.496	2.868	-1.885
H16	-0.342	1.888	0.429
H17	0.687	0.011	-1.735
H18	-1.000	0.407	-1.424
H19	0.874	-1.055	0.502
H20	-2.146	-0.505	0.811
H21	-1.560	-0.214	3.168
H22	0.225	-0.488	2.769
H23	-1.318	-3.199	1.216
H24	0.416	-3.557	0.929
H25	-0.842	-4.476	0.061

C#C/C=C\C(=O)OCBr

Double bonds: C3=C4, C5=O6
Triple bond: C1#C2

C3=C4 Z: C2 and C5 on the same side

atom	x (Å)	y (Å)	z (Å)
C1	-2.943	1.388	1.207
C2	-2.462	0.654	0.379
C3	-2.010	-0.230	-0.638
C4	-0.741	-0.597	-0.874
C5	0.409	-0.118	-0.087
O6	0.390	0.650	0.837
O7	1.551	-0.682	-0.557
C8	2.707	-0.270	0.149
Br9	4.213	-1.134	-0.669
H10	-3.324	2.042	1.951
H11	-2.782	-0.640	-1.276
H12	-0.521	-1.281	-1.679
H13	2.850	0.801	0.070
H14	2.662	-0.583	1.186

O=C1N[C@H](Br)[C@H]1O

Double bond: O1=C2

C4 [C@H]: H9, Br5, C6 anticlockwise seen from N3

atom	x (Å)	y (Å)	z (Å)
O1	1.427	-1.804	0.482
C2	0.813	-0.846	0.109
N3	0.707	-0.195	-1.096
C4	-0.316	0.722	-0.675
Br5	0.176	2.600	-0.807
C6	-0.229	0.106	0.737
O7	-1.426	-0.494	1.138
H8	1.157	-0.328	-1.986
H9	-1.279	0.624	-1.165
H10	0.183	0.790	1.480
H11	-1.216	-1.174	1.784

COC/C(C)=N\O

Double bond: C4=N6

C4=N6 Z: C3 and O7 on the same side

atom	x (Å)	y (Å)	z (Å)
C1	0.828	-2.367	-0.049
O2	0.018	-1.261	-0.377
C3	0.423	-0.114	0.330
C4	-0.455	1.042	-0.052
C5	-1.555	0.866	-1.044
N6	-0.295	2.205	0.450
O7	0.783	2.202	1.364
H8	0.767	-2.597	1.018
H9	0.465	-3.215	-0.622
H10	1.874	-2.177	-0.306
H11	0.358	-0.276	1.412
H12	1.467	0.135	0.110
H13	-2.250	0.097	-0.710
H14	-2.079	1.809	-1.171
H15	-1.152	0.536	-2.000
H16	0.805	3.116	1.650

COCCN(C)C(=O)CSC

Double bond: C7=O8

atom	x (Å)	y (Å)	z (Å)
C1	2.971	-0.148	2.527
O2	2.292	-0.596	1.378
C3	2.178	0.427	0.411
C4	1.354	-0.096	-0.743
N5	-0.010	-0.418	-0.356
C6	-0.305	-1.752	0.138
C7	-0.894	0.609	-0.292
O8	-0.590	1.753	-0.612
C9	-2.309	0.302	0.153
S10	-3.297	-0.437	-1.170
C11	-3.168	0.873	-2.398
H12	2.433	0.675	3.005
H13	3.982	0.192	2.280
H14	3.036	-0.985	3.216
H15	3.171	0.724	0.052
H16	1.689	1.308	0.841
H17	1.813	-1.000	-1.142
H18	1.319	0.662	-1.522
H19	0.439	-2.436	-0.263
H20	-1.284	-2.076	-0.207
H21	-0.251	-1.805	1.226
H22	-2.757	1.244	0.460
H23	-2.344	-0.398	0.985
H24	-3.758	0.550	-3.254
H25	-2.136	1.026	-2.702
H26	-3.574	1.803	-2.008

CS[C@H]1NC(=O)[C@@H]1C(=O)O

Double bonds: C5=O6, C8=O9

atom	x (Å)	y (Å)	z (Å)
C1	-1.773	1.867	-0.378
S2	-0.140	2.287	0.253
C3	0.486	0.663	0.689
N4	-0.342	-0.148	1.580
C5	-0.440	-1.224	0.747
O6	-0.955	-2.301	0.838
C7	0.395	-0.486	-0.341
C8	1.690	-1.176	-0.648
O9	2.691	-1.087	0.011
O10	1.586	-1.942	-1.745
H11	-2.297	2.809	-0.512
H12	-1.717	1.359	-1.337
H13	-2.316	1.258	0.340
H14	1.501	0.815	1.053
H15	-0.632	-0.015	2.534
H16	-0.168	-0.277	-1.245
H17	2.430	-2.401	-1.843